Conformers, calculated (gas phase, atoms numbered as in the SMILES, hydrogens last, ±0.1 kcal/mol)

**C=CC[C@H]1C(=O)OC[C@H]1C#N**

| conformer | shape | energy above the lowest (kcal/mol) |
| --- | --- | --- |
| 1 | C1-C2-C3-C4 113°; C2-C3-C4-C5 175° | 0.00 |
| 2 | C1-C2-C3-C4 -117°; C2-C3-C4-C5 -52° | 0.27 |
| 3 | C1-C2-C3-C4 -111°; C2-C3-C4-C5 179° | 0.85 |
| 4 | C1-C2-C3-C4 -9°; C2-C3-C4-C5 172° | 1.04 |
| 5 | C1-C2-C3-C4 121°; C2-C3-C4-C5 68° | 1.41 |

**C=CC[C@H]1C(=O)OC[C@@H]1C#N**

| conformer | shape | energy above the lowest (kcal/mol) |
| --- | --- | --- |
| 1 | C1-C2-C3-C4 -114°; C2-C3-C4-C5 -60° | 0.00 |
| 2 | C1-C2-C3-C4 117°; C2-C3-C4-C5 -179° | 0.84 |
| 3 | C1-C2-C3-C4 -116°; C2-C3-C4-C5 176° | 1.53 |
| 4 | C1-C2-C3-C4 -115°; C2-C3-C4-C5 -60° | 1.87 |
| 5 | C1-C2-C3-C4 118°; C2-C3-C4-C5 179° | 2.02 |